# Conformers (computed, gas phase, atoms numbered as in the SMILES, hydrogens last, ±0.1 kcal/mol)

## F[C@H]1CCC[C@@H](Cl)C1

conformer	shape	relative energy (kcal/mol)
1	F1 on C2 equatorial; Cl7 on C6 equatorial	0.00
2	F1 on C2 axial; Cl7 on C6 axial	2.24
3	differs in other angles	7.54

## Oc1cccc2nc[nH]c12

conformer	shape	relative energy (kcal/mol)
1	H11-O1-C2-C3 -1°	0.00
2	H11-O1-C2-C3 -178°	3.76

## CS(=O)(=O)[C@H]1CCS[C@H]2CCC[C@H]2C1

conformer	shape	relative energy (kcal/mol)
1	C1-S2-C5-C6 -65°	0.00
2	C1-S2-C5-C6 64°	0.99
3	C1-S2-C5-C6 172°	2.77
4	C1-S2-C5-C6 -84°	3.09
5	C1-S2-C5-C6 62°	3.64

## CS(=O)(=O)[C@H]1CCS[C@@H]2CCC[C@@H]2C1

conformer	shape	relative energy (kcal/mol)
1	C1-S2-C5-C6 64°	0.00
2	C1-S2-C5-C6 173°	0.17
3	C1-S2-C5-C6 57°	1.03
4	C1-S2-C5-C6 168°	1.20
5	C1-S2-C5-C6 64°	1.59

## N#C[C@](O)(CC1CCC1)c1cccs1

conformer	shape	relative energy (kcal/mol)
1	C2-C3-O4-H15 70°; C2-C3-C5-C6 -61°; C3-C5-C6-C7 -79°; C2-C3-C10-C11 11°	0.00
2	C2-C3-O4-H15 68°; C2-C3-C5-C6 -64°; C3-C5-C6-C7 178°; C2-C3-C10-C11 12°	0.25
3	C2-C3-O4-H15 70°; C2-C3-C5-C6 61°; C3-C5-C6-C7 -179°; C2-C3-C10-C11 12°	0.87
4	C2-C3-O4-H15 67°; C2-C3-C5-C6 -65°; C3-C5-C6-C7 177°; C2-C3-C10-C11 -164°	1.48
5	C2-C3-O4-H15 66°; C2-C3-C5-C6 60°; C3-C5-C6-C7 -77°; C2-C3-C10-C11 -154°	1.97

## CS[C@H]1CCC[C@@H](C2CC2)C1

conformer	shape	relative energy (kcal/mol)
1	C1-S2-C3-C4 169°; C6-C7-C8-C9 -154°; S2 on C3 equatorial; C8 on C7 equatorial	0.00
2	C1-S2-C3-C4 69°; C6-C7-C8-C9 -153°; S2 on C3 equatorial; C8 on C7 equatorial	0.04
3	C1-S2-C3-C4 67°; C6-C7-C8-C9 80°; S2 on C3 equatorial; C8 on C7 equatorial	1.72
4	C1-S2-C3-C4 68°; C6-C7-C8-C9 -28°; S2 on C3 equatorial; C8 on C7 equatorial	1.72
5	C1-S2-C3-C4 -65°; C6-C7-C8-C9 -29°; S2 on C3 equatorial; C8 on C7 equatorial	2.18